Relaxed molecules: computed positions (Å); atoms in the order of the SMILES, hydrogens last

{"atoms": ["C", "C", "C", "C", "C", "C", "C", "O", "C", "C", "N", "C", "C", "H", "H", "H", "H", "H", "H", "H", "H", "H", "H", "H"],
 "positions": [[-0.242, -2.551, -3.012], [-0.34, -1.703, -1.776], [-1.583, -1.416, -1.206], [-1.683, -0.643, -0.06], [-0.541, -0.119, 0.558], [-0.683, 0.697, 1.772], [-0.011, 1.821, 2.048], [-0.141, 2.521, 3.211], [0.939, 2.525, 1.126], [2.339, 2.298, 1.491], [3.444, 2.094, 1.764], [0.703, -0.427, 0.003], [0.796, -1.2, -1.151], [-0.839, -2.132, -3.822], [-0.608, -3.56, -2.822], [0.788, -2.625, -3.354], [-2.483, -1.803, -1.667], [-2.657, -0.431, 0.362], [-1.416, 0.362, 2.501], [-0.688, 2.02, 3.822], [0.788, 2.189, 0.103], [0.74, 3.596, 1.177], [1.609, -0.091, 0.49], [1.773, -1.424, -1.559]]}

Bonds of each atom but hydrogen, with their lengths:
C1: C2 1.502, H14 1.090, H15 1.090, H16 1.088
C2: C1 1.502, C3 1.397, C13 1.391
C3: C2 1.397, C4 1.386, H17 1.083
C4: C3 1.386, C5 1.400, H18 1.082
C5: C4 1.400, C6 1.470, C12 1.397
C6: C5 1.470, C7 1.338, H19 1.087
C7: C6 1.338, O8 1.364, C9 1.499
O8: C7 1.364, H20 0.961
C9: C7 1.499, C10 1.464, H21 1.087, H22 1.091
C10: C9 1.464, N11 1.156
N11: C10 1.156
C12: C5 1.397, C13 1.392, H23 1.082
C13: C2 1.391, C12 1.392, H24 1.082

Double bond: C6=C7
Triple bond: C10#N11
Aromatic bonds: C2:C3, C2:C13, C3:C4, C4:C5, C5:C12, C12:C13

SMILES: Cc1ccc(/C=C(/O)CC#N)cc1

{"atoms": ["O", "N", "O", "C", "C", "C", "C", "C", "Cl", "C", "O", "C", "C", "H", "H", "H", "H", "H", "H", "H", "H"],
 "positions": [[3.133, -0.1, 3.237], [1.912, -0.084, 3.255], [1.228, -0.001, 4.265], [1.212, -0.17, 1.967], [1.961, -0.215, 0.804], [1.291, -0.298, -0.41], [-0.102, -0.34, -0.452], [-0.793, -0.352, -1.783], [-2.072, -1.617, -1.842], [-1.436, 0.991, -2.099], [-2.004, 1.03, -3.382], [-0.827, -0.299, 0.739], [-0.175, -0.211, 1.959], [3.038, -0.188, 0.859], [1.857, -0.336, -1.33], [-0.096, -0.613, -2.576], [-2.165, 1.229, -1.319], [-0.654, 1.751, -2.079], [-2.69, 0.357, -3.418], [-1.906, -0.355, 0.712], [-0.714, -0.179, 2.892]]}

Bonds of each atom but hydrogen, with their lengths:
O1: N2 1.221
N2: O1 1.221, O3 1.223, C4 1.468
O3: N2 1.223
C4: N2 1.468, C5 1.384, C13 1.388
C5: C4 1.384, C6 1.389, H14 1.079
C6: C5 1.389, C7 1.394, H15 1.081
C7: C6 1.394, C8 1.500, C12 1.395
C8: C7 1.500, Cl9 1.800, C10 1.522, H16 1.088
Cl9: C8 1.800
C10: C8 1.522, O11 1.404, H17 1.094, H18 1.091
O11: C10 1.404, H19 0.962
C12: C7 1.395, C13 1.386, H20 1.081
C13: C4 1.388, C12 1.386, H21 1.078

Double bond: O1=N2
Aromatic bonds: C4:C5, C4:C13, C5:C6, C6:C7, C7:C12, C12:C13

SMILES: O=[N+]([O-])c1ccc([C@@H](Cl)CO)cc1